Calculated positions (Å), a relaxed molecule. Atoms in the order of the SMILES, hydrogens last

atom x y z
C1 4.849 -3.915 -0.319
C2 3.926 -3.302 0.158
C3 2.809 -2.539 0.707
C4 2.340 -1.461 -0.264
C5 1.190 -0.668 0.296
O6 0.676 -0.860 1.370
O7 0.812 0.290 -0.562
C8 -0.296 1.125 -0.147
C9 -0.146 2.425 -0.899
C10 -1.599 0.396 -0.460
C11 -2.819 1.141 0.006
C12 -3.725 1.603 -0.859
C13 -2.969 1.324 1.488
H14 5.661 -4.462 -0.728
H15 3.104 -2.081 1.650
H16 1.982 -3.210 0.937
H17 2.024 -1.900 -1.210
H18 3.150 -0.771 -0.503
H19 -0.203 1.280 0.927
H20 -0.957 3.101 -0.636
H21 -0.186 2.245 -1.974
H22 0.802 2.900 -0.659
H23 -1.649 0.231 -1.537
H24 -1.563 -0.578 0.034
H25 -3.607 1.460 -1.924
H26 -4.608 2.128 -0.520
H27 -2.156 1.923 1.901
H28 -3.908 1.816 1.729
H29 -2.937 0.359 1.998

Bonds of each atom but hydrogen, with their lengths:
C1: C2 1.206, H14 1.061
C2: C1 1.206, C3 1.460
C3: C2 1.460, C4 1.525, H15 1.089, H16 1.090
C4: C3 1.525, C5 1.505, H17 1.090, H18 1.091
C5: C4 1.505, O6 1.206, O7 1.340
O6: C5 1.206
O7: C5 1.340, C8 1.448
C8: O7 1.448, C9 1.509, C10 1.526, H19 1.089
C9: C8 1.509, H20 1.088, H21 1.091, H22 1.087
C10: C8 1.526, C11 1.504, H23 1.091, H24 1.093
C11: C10 1.504, C12 1.335, C13 1.501
C12: C11 1.335, H25 1.081, H26 1.082
C13: C11 1.501, H27 1.091, H28 1.087, H29 1.092

Double bonds: C5=O6, C11=C12
Triple bond: C1#C2

SMILES: C#CCCC(=O)O[C@@H](C)CC(=C)C